Enthalpies of homolysis (computed, gas phase, 298.15 K, from a machine-learned potential, ±2 kJ/mol)

COC(=O)COC(=O)C(N)c1ccccc1:

| bond | radicals formed | enthalpy of homolysis (kJ/mol) |
| --- | --- | --- |
| C-N | COC(=O)COC(=O)[CH]c1ccccc1 + [NH2] | 297.3 |
| C-H | COC(=O)COC(=O)[C](N)c1ccccc1 + [H] | 310.8 |
| C-C | COC(=O)CO[C]=O + N[CH]c1ccccc1 | 316.7 |
| C-C | COC(=O)COC(=O)[CH]N + [c]1ccccc1 | 346.3 |
| C-O | [CH2]C(=O)OC + NC(C([O])=O)c1ccccc1 | 350.7 |
| C-O | [CH3] + NC(C(=O)OCC([O])=O)c1ccccc1 | 376.7 |
| C-C | CO[C]=O + [CH2]OC(=O)C(N)c1ccccc1 | 383.1 |
| C-H | COC(=O)[CH]OC(=O)C(N)c1ccccc1 + [H] | 397.1 |
| C-H | [CH2]OC(=O)COC(=O)C(N)c1ccccc1 + [H] | 419.9 |
| C-O | C[O] + NC(C(=O)OC[C]=O)c1ccccc1 | 421.9 |
| N-H | COC(=O)COC(=O)C([NH])c1ccccc1 + [H] | 426.5 |
| C-O | COC(=O)C[O] + NC([C]=O)c1ccccc1 | 428.0 |
| C-H | COC(=O)COC(=O)C(N)c1c[c]ccc1 + [H] | 473.4 |
| C-H | COC(=O)COC(=O)C(N)c1cc[c]cc1 + [H] | 474.1 |
| C-H | COC(=O)COC(=O)C(N)c1[c]cccc1 + [H] | 474.2 |

COCc1nccc(Cc2ccccc2)n1:

| bond | radicals formed | enthalpy of homolysis (kJ/mol) |
| --- | --- | --- |
| C-O | C[O] + [CH2]c1nccc(Cc2ccccc2)n1 | 307.6 |
| C-H | COCc1nccc([CH]c2ccccc2)n1 + [H] | 340.1 |
| C-H | CO[CH]c1nccc(Cc2ccccc2)n1 + [H] | 349.5 |
| C-O | [CH3] + [O]Cc1nccc(Cc2ccccc2)n1 | 350.5 |
| C-C | COCc1n[c]ccn1 + [CH2]c1ccccc1 | 368.0 |
| C-C | [CH2]c1ccnc(COC)n1 + [c]1ccccc1 | 389.4 |
| C-C | [CH2]OC + [c]1nccc(Cc2ccccc2)n1 | 402.0 |
| C-H | [CH2]OCc1nccc(Cc2ccccc2)n1 + [H] | 404.0 |
| C-H | COCc1n[c]cc(Cc2ccccc2)n1 + [H] | 443.8 |
| C-H | COCc1nccc(Cc2c[c]ccc2)n1 + [H] | 469.4 |
| C-H | COCc1nccc(Cc2[c]cccc2)n1 + [H] | 470.5 |
| C-H | COCc1nccc(Cc2cc[c]cc2)n1 + [H] | 472.2 |
| C-H | COCc1nc[c]c(Cc2ccccc2)n1 + [H] | 478.0 |

Oc1ncc(Cl)nn1:

| bond | radicals formed | enthalpy of homolysis (kJ/mol) |
| --- | --- | --- |
| C-Cl | Oc1nc[c]nn1 + [Cl] | 389.7 |
| O-H | [O]c1ncc(Cl)nn1 + [H] | 428.8 |
| C-H | Oc1n[c]c(Cl)nn1 + [H] | 447.6 |
| C-O | [OH] + Clc1cn[c]nn1 | 497.8 |

CCCNC(=O)NCNC(C)=O:

| bond | radicals formed | enthalpy of homolysis (kJ/mol) |
| --- | --- | --- |
| C-C | [CH2]C + [CH2]NC(=O)NCNC(C)=O | 347.8 |
| C-C | CCCNC(=O)NCN[C]=O + [CH3] | 373.7 |
| C-N | CCCNC([NH])=O + [CH2]NC(C)=O | 373.9 |
| C-C | [CH3] + [CH2]CNC(=O)NCNC(C)=O | 377.1 |
| C-N | [CH2]CC + CC(=O)NCNC([NH])=O | 386.1 |
| C-H | CCCNC(=O)N[CH]NC(C)=O + [H] | 391.5 |
| C-H | CC[CH]NC(=O)NCNC(C)=O + [H] | 393.0 |
| C-N | [CH2]NC(=O)NCCC + CC([NH])=O | 396.4 |
| C-N | CCC[NH] + CC(=O)NCN[C]=O | 401.5 |
| C-N | CCCN[C]=O + CC(=O)NC[NH] | 407.4 |
| C-H | [CH2]C(=O)NCNC(=O)NCCC + [H] | 411.8 |
| C-H | C[CH]CNC(=O)NCNC(C)=O + [H] | 413.8 |
| C-N | CCCNC(=O)NC[NH] + C[C]=O | 418.4 |
| C-H | [CH2]CCNC(=O)NCNC(C)=O + [H] | 425.0 |
| N-H | CCC[N]C(=O)NCNC(C)=O + [H] | 433.3 |
| N-H | CCCNC(=O)[N]CNC(C)=O + [H] | 442.6 |
| N-H | CCCNC(=O)NC[N]C(C)=O + [H] | 458.2 |

CC(C)CC(=O)N(C)CB(O)O:

| bond | radicals formed | enthalpy of homolysis (kJ/mol) |
| --- | --- | --- |
| C-C | C[CH]C + [CH2]C(=O)N(C)CB(O)O | 353.2 |
| C-N | CC(C)CC(=O)[N]CB(O)O + [CH3] | 356.0 |
| C-N | C[N]C(=O)CC(C)C + [CH2]B(O)O | 365.0 |
| C-C | [CH2]C(C)C + CN([C]=O)CB(O)O | 365.9 |
| C-H | CC(C)CC(=O)N(C)[CH]B(O)O + [H] | 366.9 |
| C-C | [CH3] + C[CH]CC(=O)N(C)CB(O)O | 368.0 |
| C-N | CC(C)C[C]=O + C[N]CB(O)O | 378.8 |
| C-H | [CH2]N(CB(O)O)C(=O)CC(C)C + [H] | 385.8 |
| C-H | CC(C)[CH]C(=O)N(C)CB(O)O + [H] | 393.3 |
| C-H | C[C](C)CC(=O)N(C)CB(O)O + [H] | 402.1 |
| C-B | [CH2]N(C)C(=O)CC(C)C + O[B]O | 406.8 |
| C-H | [CH2]C(C)CC(=O)N(C)CB(O)O + [H] | 423.9 |
| O-H | CC(C)CC(=O)N(C)CB([O])O + [H] | 471.5 |
| B-O | CC(C)CC(=O)N(C)C[B]O + [OH] | 629.9 |

OC=Cc1cccc(Cc2ccccc2)c1:

| bond | radicals formed | enthalpy of homolysis (kJ/mol) |
| --- | --- | --- |
| O-H | [O]C=Cc1cccc(Cc2ccccc2)c1 + [H] | 326.7 |
| C-H | OC=Cc1cccc([CH]c2ccccc2)c1 + [H] | 350.5 |
| C-C | OC=Cc1c[c]ccc1 + [CH2]c1ccccc1 | 381.5 |
| C-C | [CH2]c1cccc(C=CO)c1 + [c]1ccccc1 | 384.4 |
| C-H | OC=[C]c1cccc(Cc2ccccc2)c1 + [H] | 446.8 |
| C-H | OC=Cc1[c]c(Cc2ccccc2)ccc1 + [H] | 452.5 |
| C-H | OC=Cc1[c]ccc(Cc2ccccc2)c1 + [H] | 458.4 |
| C-O | [OH] + [CH]=Cc1cccc(Cc2ccccc2)c1 | 460.6 |
| C-H | O[C]=Cc1cccc(Cc2ccccc2)c1 + [H] | 461.0 |
| C-H | OC=Cc1c[c]cc(Cc2ccccc2)c1 + [H] | 470.3 |
| C-H | OC=Cc1cccc(Cc2c[c]ccc2)c1 + [H] | 470.8 |
| C-H | OC=Cc1cccc(Cc2[c]cccc2)c1 + [H] | 472.0 |
| C-H | OC=Cc1cccc(Cc2cc[c]cc2)c1 + [H] | 472.7 |
| C-H | OC=Cc1cc[c]c(Cc2ccccc2)c1 + [H] | 473.0 |
| C-C | [CH]=CO + [c]1cccc(Cc2ccccc2)c1 | 494.8 |

NC1CCN(C(F)(F)F)C(=O)C1:

| bond | radicals formed | enthalpy of homolysis (kJ/mol) |
| --- | --- | --- |
| C-N | [NH2] + O=C1C[CH]CCN1C(F)(F)F | 365.3 |
| C-H | N[C]1CCN(C(F)(F)F)C(=O)C1 + [H] | 383.9 |
| C-H | NC1C[CH]N(C(F)(F)F)C(=O)C1 + [H] | 394.3 |
| C-H | NC1[CH]C(=O)N(C(F)(F)F)CC1 + [H] | 397.6 |
| C-N | NC1CC[N]C(=O)C1 + F[C](F)F | 414.1 |
| C-H | NC1[CH]CN(C(F)(F)F)C(=O)C1 + [H] | 423.7 |
| N-H | [NH]C1CCN(C(F)(F)F)C(=O)C1 + [H] | 425.5 |
| C-F | NC1CCN([C](F)F)C(=O)C1 + [F] | 521.3 |

C#CC1C=CC2=CC=CC21:

| bond | radicals formed | enthalpy of homolysis (kJ/mol) |
| --- | --- | --- |
| C-H | C#C[C]1C=CC2=CC=CC12 + [H] | 309.4 |
| C-H | C#CC1C=CC2=CC=C[C]21 + [H] | 313.2 |
| C-C | [C]#C + [CH]1C=CC2=CC=CC12 | 438.3 |
| C-H | C#CC1C=[C]C2=CC=CC21 + [H] | 479.5 |
| C-H | C#CC1C=CC2=C[C]=CC21 + [H] | 480.0 |
| C-H | C#CC1[C]=CC2=CC=CC21 + [H] | 481.7 |
| C-H | C#CC1C=CC2=[C]C=CC21 + [H] | 483.3 |
| C-H | C#CC1C=CC2=CC=[C]C21 + [H] | 484.6 |
| C-H | [C]#CC1C=CC2=CC=CC21 + [H] | 557.4 |